Heats of reaction, calculated (isolated molecules, 298.15 K, from a machine-learned potential, ±0.8 kcal/mol)

reaction: type | reaction enthalpy (kcal/mol)
CS(=O)(=O)C1CCCCC1[N+](=O)[O-] + chlorine, ClCl -> CS(=O)(=O)C1C(Cl)CCCC1[N+](=O)[O-] + hydrogen chloride, Cl: chlorination of a saturated carbon | -27.3